## Computed conformers of NCc1ccnnc1 (isolated molecules, atoms numbered as in the SMILES, hydrogens last, machine-learned potential, ±0.004 eV)

conformer	shape	relative energy (eV)
1	H9-N1-C2-C3 71°; N1-C2-C3-C4 26°	0.000
2	H9-N1-C2-C3 69°; N1-C2-C3-C4 -140°	0.023
3	H9-N1-C2-C3 -57°; N1-C2-C3-C4 95°	0.034